## Calculated effects of one substituent (isolated molecules, 298.15 K, ±0.5 kcal/mol)

### Bond dissociation enthalpy

substituent,molecule,product,bond dissociation enthalpy (kcal/mol)
isopropyl,COc1ccc(C=C=CC(C)C)cc1,COc1ccc([C]=C=CC(C)C)cc1 + [H],86.1
H,C=C=Cc1ccc(OC)cc1,C=C=[C]c1ccc(OC)cc1 + [H],86.0
4-aminophenyl,COc1ccc(C=C=Cc2ccc(N)cc2)cc1,COc1ccc([C]=C=Cc2ccc(N)cc2)cc1 + [H],80.0
4-pyridyl,COc1ccc(C=C=Cc2ccncc2)cc1,COc1ccc([C]=C=Cc2ccncc2)cc1 + [H],80.8
phenoxy,COc1ccc(C=C=COc2ccccc2)cc1,COc1ccc([C]=C=COc2ccccc2)cc1 + [H],84.0
isopropenyl,C=C(C)C=C=Cc1ccc(OC)cc1,C=C(C)C=C=[C]c1ccc(OC)cc1 + [H],80.6
bromo,COc1ccc(C=C=CBr)cc1,COc1ccc([C]=C=CBr)cc1 + [H],85.2

substituent,molecule,product,bond dissociation enthalpy (kcal/mol)
aminomethyl,NCN1CCC(O)C1,NCN1[CH]CC(O)C1 + [H],90.7
isopropyl,CC(C)N1CCC(O)C1,CC(C)N1[CH]CC(O)C1 + [H],91.4
methylthio,CSN1CCC(O)C1,CSN1[CH]CC(O)C1 + [H],91.6
methoxycarbonyl,COC(=O)N1CCC(O)C1,COC(=O)N1[CH]CC(O)C1 + [H],92.3
formyl,O=CN1CCC(O)C1,O=CN1[CH]CC(O)C1 + [H],92.3
cyano,N#CN1CCC(O)C1,N#CN1[CH]CC(O)C1 + [H],94.4
nitro,O=[N+]([O-])N1CCC(O)C1,O=[N+]([O-])N1[CH]CC(O)C1 + [H],93.2
amino,NN1CCC(O)C1,NN1[CH]CC(O)C1 + [H],92.1

### Deprotonation enthalpy

substituent,molecule,product,deprotonation enthalpy (kcal/mol)
nitro,O=[N+]([O-])Cc1ccccc1,O=[N+]([O-])[CH-]c1ccccc1,341.9
formyl,O=CCc1ccccc1,O=C[CH-]c1ccccc1,347.1
methylsulfonyl,CS(=O)(=O)Cc1ccccc1,CS(=O)(=O)[CH-]c1ccccc1,352.7
carbamoyl,NC(=O)Cc1ccccc1,NC(=O)[CH-]c1ccccc1,357.2
methoxycarbonyl,COC(=O)Cc1ccccc1,COC(=O)[CH-]c1ccccc1,352.7
methylsulfinyl,CS(=O)Cc1ccccc1,CS(=O)[CH-]c1ccccc1,360.9